Acidities, calculated (gas phase, 298.15 K, from a machine-learned potential, ±0.02 eV):

CC#CCC(N)C(F)F

| ion formed | atom | deprotonation enthalpy (eV) |
| --- | --- | --- |
| CC#CCC([NH-])C(F)F | N | 16.674 |

COC(=O)CC(N)(O)C1CO1

| ion formed | atom | deprotonation enthalpy (eV) |
| --- | --- | --- |
| COC(=O)[CH-]C(N)(O)C1CO1 | C | 15.446 |
| COC(=O)CC(N)([O-])C1CO1 | O | 15.668 |
| COC(=O)CC([NH-])(O)C1CO1 | N | 16.299 |